## Enthalpies of isomers (calculated, gas phase, 298.15 K)

### C16H21NO3SSi (±0.9 kcal/mol)

| isomer | relative enthalpy (kcal/mol) |
| --- | --- |
| C[Si](C)(CCCO)c1ccccc1S(=O)(=O)c1cccnc1 | 0.0 |
| C[Si](C)(C)[C@](CO)(C(=O)c1ccccc1)c1sccc1NO | 22.1 |

### C14H27N3O4 (±0.3 kcal/mol)

| isomer | relative enthalpy (kcal/mol) |
| --- | --- |
| CCN1[C@H](O[C@H]([N+](=O)[O-])C(C)(C)C)OC[C@@H]2CNCC[C@H]21 | 0.0 |
| CCN1[C@H](O[C@H]([N+](=O)[O-])C(C)(C)C)OC[C@H]2CNCC[C@@H]21 | 0.8 |
| CCN1[C@H](O[C@H]([N+](=O)[O-])C(C)(C)C)OC[C@@H]2CNCC[C@@H]21 | 1.1 |
| CCN1[C@H](O[C@H]([N+](=O)[O-])C(C)(C)C)OC[C@H]2CNCC[C@H]21 | 2.9 |

### C3H6S2 (±0.15 kcal/mol)

| isomer | relative enthalpy (kcal/mol) |
| --- | --- |
| S/C=C\CS | 0.0 |
| S/C=C/CS | 0.1 |

### C16H20ClF3N2O2 (±0.3 kcal/mol)

| isomer | relative enthalpy (kcal/mol) |
| --- | --- |
| CN(C)[C@H]1CC[C@H](C(=O)/C(Cl)=C\c2cc[nH]c2O)[C@@H](C(F)(F)F)C1 | 0.0 |
| CN(C)[C@H]1CC[C@H](C(=O)/C(Cl)=C/c2cc[nH]c2O)[C@@H](C(F)(F)F)C1 | 2.4 |
| CN(C)[C@H]1CC[C@H](C(=O)/C(Cl)=C\c2cc[nH]c2O)[C@H](C(F)(F)F)C1 | 3.0 |
| CN(C)[C@H]1CC[C@H](C(=O)/C(Cl)=C/c2cc[nH]c2O)[C@H](C(F)(F)F)C1 | 3.7 |